# Calculated proton affinities of O=C(F)Cc1ccccc1 (isolated molecules, 298.15 K, from a machine-learned potential, ±2 kJ/mol)

{"ion_formed": "[OH+]=C(F)Cc1ccccc1", "atom": "O", "proton_affinity_kj_per_mol": 765}